# Conformers (calculated, isolated molecules, atoms numbered as in the SMILES, hydrogens last, from a machine-learned potential, ±0.4 kJ/mol)

## Nc1ccc(CC(=O)[C@H](O)CO)cc1

{"conformer": "1", "shape": "H15-N1-C2-C3 -26°; C4-C5-C6-C7 -118°; C5-C6-C7-O8 -123°; C6-C7-C9-O10 173°; C7-C9-O10-H22 11°; hydrogen bond O10-H···O8 1.97 Å", "delta_e_kj_per_mol": 0.0}
{"conformer": "2", "shape": "H15-N1-C2-C3 26°; C4-C5-C6-C7 72°; C5-C6-C7-O8 -20°; C6-C7-C9-O10 173°; C7-C9-O10-H22 10°; hydrogen bond O10-H···O8 1.97 Å", "delta_e_kj_per_mol": 5.4}
{"conformer": "3", "shape": "H15-N1-C2-C3 -157°; C4-C5-C6-C7 -62°; C5-C6-C7-O8 114°; C6-C7-C9-O10 -160°; C7-C9-O10-H22 -19°; hydrogen bond O10-H···O8 2.01 Å; hydrogen bond O12-H···O10 2.20 Å", "delta_e_kj_per_mol": 7.8}
{"conformer": "4", "shape": "H15-N1-C2-C3 -27°; C4-C5-C6-C7 -70°; C5-C6-C7-O8 108°; C6-C7-C9-O10 -63°; C7-C9-O10-H22 -85°; hydrogen bond O10-H···O12 2.23 Å; hydrogen bond O12-H···O8 2.17 Å", "delta_e_kj_per_mol": 8.1}
{"conformer": "5", "shape": "H15-N1-C2-C3 155°; C4-C5-C6-C7 73°; C5-C6-C7-O8 -108°; C6-C7-C9-O10 -170°; C7-C9-O10-H22 -5°; hydrogen bond O10-H···O8 1.96 Å", "delta_e_kj_per_mol": 11.6}

## CC(=O)O[C@H](CN(C)C)c1ccco1

{"conformer": "1", "shape": "C1-C2-O4-C5 173°; C2-O4-C5-C6 -102°; O4-C5-C6-N7 61°; C5-C6-N7-C8 -163°; O4-C5-C10-C11 -109°", "delta_e_kj_per_mol": 0.0}
{"conformer": "2", "shape": "C1-C2-O4-C5 171°; C2-O4-C5-C6 -101°; O4-C5-C6-N7 62°; C5-C6-N7-C8 -163°; O4-C5-C10-C11 6°", "delta_e_kj_per_mol": 2.6}
{"conformer": "3", "shape": "C1-C2-O4-C5 180°; C2-O4-C5-C6 -84°; O4-C5-C6-N7 174°; C5-C6-N7-C8 -148°; O4-C5-C10-C11 -118°", "delta_e_kj_per_mol": 6.0}
{"conformer": "4", "shape": "C1-C2-O4-C5 -178°; C2-O4-C5-C6 -152°; O4-C5-C6-N7 73°; C5-C6-N7-C8 -69°; O4-C5-C10-C11 -106°", "delta_e_kj_per_mol": 7.6}
{"conformer": "5", "shape": "C1-C2-O4-C5 -179°; C2-O4-C5-C6 -85°; O4-C5-C6-N7 -73°; C5-C6-N7-C8 -170°; O4-C5-C10-C11 102°", "delta_e_kj_per_mol": 8.1}